Distorted molecules: calculated forces (hartree/bohr, ±0.00018) and positions (bohr); atoms in the order of the SMILES, hydrogens last

C=CCC/C(C)=N/O

Energy above the relaxed shape: 0.0380 hartree

atom Fx Fy Fz x y z
C1 0.0000 -0.0008 0.0001 0.536 1.834 4.397
C2 -0.0007 0.0021 -0.0039 -1.432 0.844 3.179
C3 0.0287 -0.0123 0.0234 -1.471 -1.748 2.051
C4 -0.1416 0.0702 -0.0234 -1.632 -1.859 -0.728
C5 0.0440 -0.0011 -0.0061 -0.054 -0.209 -2.222
C6 0.0097 0.0067 -0.0066 2.659 -1.000 -2.154
N7 -0.0078 -0.0032 0.0038 -0.855 1.735 -3.413
O8 -0.0003 -0.0034 0.0021 1.150 2.998 -4.632
H9 -0.0001 0.0002 -0.0001 2.259 0.764 4.667
H10 -0.0003 -0.0004 0.0000 0.476 3.727 5.158
H11 0.0000 -0.0004 -0.0004 -3.124 1.974 2.923
H12 -0.0001 -0.0001 -0.0050 -2.942 -2.882 2.952
H13 0.0028 -0.0001 0.0156 0.328 -2.687 2.425
H14 0.0535 -0.0259 0.0094 -3.847 -0.858 -1.164
H15 0.0102 -0.0316 -0.0087 -2.027 -3.630 -1.516
H16 0.0010 0.0001 0.0000 3.743 0.303 -0.982
H17 0.0000 0.0001 -0.0003 2.845 -2.894 -1.379
H18 0.0019 -0.0002 -0.0002 3.471 -0.942 -4.040
H19 -0.0008 0.0000 0.0001 0.286 4.366 -5.449

C=CC[C@H](C=C)S/C=C\[C@@H]1CO1

Energy above the relaxed shape: 0.0458 hartree

atom Fx Fy Fz x y z
C1 -0.0227 0.0254 0.0596 -3.917 1.966 -2.113
C2 -0.0152 -0.0288 -0.0686 -3.362 2.762 0.328
C3 0.0486 0.0267 -0.0587 -0.857 3.243 1.324
C4 -0.0068 -0.0041 0.0028 -0.084 1.601 3.455
C5 0.0371 -0.0215 0.0684 2.378 2.209 4.494
C6 -0.0294 0.0212 -0.0696 4.111 3.843 3.790
S7 -0.0117 0.0000 0.0043 -0.096 -1.791 2.740
C8 -0.0060 -0.0119 -0.0342 2.081 -1.813 0.285
C9 0.0778 0.0553 0.0492 1.528 -3.013 -1.996
C10 -0.0899 0.0101 0.0054 -0.699 -4.133 -2.753
C11 -0.0781 -0.0170 -0.0103 -0.759 -6.224 -4.418
O12 0.0190 -0.0039 0.0234 -1.369 -3.836 -5.543
H13 0.0199 -0.0048 -0.0162 -2.500 1.842 -3.489
H14 0.0149 -0.0004 0.0078 -5.891 1.718 -2.754
H15 -0.0296 0.0014 0.0154 -4.773 2.935 1.695
H16 -0.0203 -0.0023 0.0262 0.574 3.079 -0.338
H17 -0.0019 -0.0128 0.0084 -0.685 5.294 1.772
H18 -0.0031 -0.0078 0.0086 -1.508 1.866 4.903
H19 -0.0182 0.0064 -0.0198 2.995 1.157 6.256
H20 0.0211 0.0015 0.0155 5.880 4.125 4.614
H21 0.0119 -0.0016 0.0225 3.694 4.820 1.946
H22 -0.0124 -0.0124 -0.0124 3.872 -0.806 0.735
H23 0.0030 -0.0013 -0.0004 3.017 -2.998 -3.400
H24 0.0239 -0.0060 -0.0116 -2.442 -3.769 -1.577
H25 0.0228 0.0094 0.0020 -2.478 -7.477 -4.355
H26 0.0452 -0.0208 -0.0177 0.870 -7.083 -4.975

C=CC(=C)C(C)C

Energy above the relaxed shape: 0.0129 hartree

atom Fx Fy Fz x y z
C1 -0.0830 0.0821 0.0315 -3.506 2.856 0.950
C2 0.0428 -0.0374 0.0205 -2.025 1.674 2.472
C3 0.0061 -0.0050 0.0056 -0.196 -0.214 1.591
C4 0.0000 -0.0003 -0.0010 1.181 -1.453 3.324
C5 0.0004 0.0000 0.0000 0.079 -0.653 -1.216
C6 -0.0010 -0.0002 -0.0001 1.330 -3.159 -1.874
C7 -0.0001 -0.0002 -0.0003 1.544 1.527 -2.435
H8 0.0309 -0.0319 -0.0219 -4.933 4.321 1.877
H9 0.0048 -0.0089 -0.0323 -3.714 2.776 -0.996
H10 -0.0025 0.0021 -0.0022 -2.051 1.981 4.499
H11 0.0003 -0.0002 0.0003 2.537 -2.890 2.819
H12 0.0001 -0.0001 -0.0003 0.955 -1.038 5.314
H13 0.0002 -0.0002 -0.0002 -1.825 -0.675 -2.019
H14 0.0000 0.0000 0.0002 1.318 -3.433 -3.915
H15 0.0005 0.0000 0.0002 3.295 -3.196 -1.258
H16 0.0003 0.0002 -0.0002 0.349 -4.745 -1.000
H17 0.0000 0.0000 0.0002 1.583 1.315 -4.484
H18 0.0000 0.0001 0.0001 3.489 1.522 -1.752
H19 0.0002 -0.0001 -0.0002 0.715 3.354 -1.984

CC(=O)CC[C@H](Cl)[S@](C)=O

Energy above the relaxed shape: 0.0697 hartree

atom Fx Fy Fz x y z
C1 -0.0539 -0.0066 0.0047 -4.514 -2.222 -1.384
C2 0.0820 -0.1546 -0.0757 -2.889 -1.132 0.553
O3 -0.0458 0.1604 0.0938 -3.206 0.647 1.649
C4 -0.0037 0.0649 -0.0807 -0.378 -2.653 1.064
C5 0.0498 -0.0185 0.0462 1.734 -0.989 1.896
C6 -0.0607 0.1447 0.0961 3.643 -0.186 -0.118
Cl7 -0.0189 -0.0179 -0.0105 6.339 1.580 1.375
S8 0.0542 0.0057 -0.0038 2.257 2.195 -2.363
C9 0.0005 -0.0500 0.0633 1.047 4.605 -0.415
O10 -0.0434 -0.0240 -0.0203 0.159 0.833 -3.440
H11 0.0160 0.0117 -0.0190 -3.778 -2.174 -3.237
H12 -0.0033 0.0076 0.0086 -4.832 -4.263 -1.121
H13 0.0105 -0.0161 -0.0062 -6.309 -1.107 -1.294
H14 -0.0181 -0.0656 0.0577 -0.731 -3.902 2.401
H15 -0.0020 -0.0142 -0.0003 0.149 -3.460 -0.739
H16 0.0027 0.0002 -0.0090 1.062 0.577 3.080
H17 -0.0181 0.0215 -0.0235 2.940 -2.187 3.315
H18 0.0530 -0.0987 -0.0764 4.349 -1.492 -1.124
H19 0.0195 0.0167 -0.0163 -0.437 3.735 0.884
H20 0.0007 0.0009 0.0053 2.637 5.373 0.624
H21 -0.0210 0.0320 -0.0341 0.299 5.997 -1.525